## Calculated isomers (gas phase, 298.15 K, ±0.2 kcal/mol)

### C15H25ClN4O3S

isomer: ΔH relative to the lowest isomer listed (kcal/mol)
C[C@H]1C[C@H]2[C@H](C[C@@H](S(C)(=O)=O)OC[C@H]2[C@H](N)c2ncc[nH]2)[C@@H](Cl)N1: 1.2
C[C@H]1C[C@H]2[C@@H]([C@H](N)c3ncc[nH]3)CO[C@H](S(C)(=O)=O)C[C@H]2[C@H](Cl)N1: 1.8
C[C@H]1C[C@H]2[C@H]([C@@H](N)c3ncc[nH]3)CO[C@H](S(C)(=O)=O)C[C@H]2[C@H](Cl)N1: 0.0
C[C@H]1C[C@H]2[C@H](C[C@H](S(C)(=O)=O)OC[C@@H]2[C@H](N)c2ncc[nH]2)[C@@H](Cl)N1: 3.0

### C13H18O

CO[C@H]1CCC[C@H](c2ccccc2)C1: 0.0
CO[C@H]1CCC[C@@H](c2ccccc2)C1: 0.0

### C10H20SSi

CS[C@H]1C=CCC[C@@H]1[Si](C)(C)C: 0.0
CS[C@H]1C=CCC[C@H]1[Si](C)(C)C: 0.3